Computed reaction energies (isolated molecules, 298.15 K, ±3 kJ/mol)

reaction: heat of reaction (kJ/mol), Gibbs energy of reaction (kJ/mol), log10 K
CSc1ccc2nc(OC(C)=O)[nH]c2c1 + water (O) = acetic acid (CC(=O)O) + CSc1ccc2nc(O)[nH]c2c1: -21, -29, 5.0
CSc1ccc2nc(OC(C)=O)[nH]c2c1 + hydrogen peroxide (OO) = CC(=O)Oc1nc2ccc(S(C)=O)cc2[nH]1 + water (O): -219, -212, 37.2
CSc1ccc2nc(OC(C)=O)[nH]c2c1 + chlorine (ClCl) = CSc1ccc2nc(OC(=O)CCl)[nH]c2c1 + hydrogen chloride (Cl): -90, -88, 15.4
CSc1ccc2nc(OC(C)=O)[nH]c2c1 + methane (C) = ethane (CC) + CSc1ccc2nc(OC=O)[nH]c2c1: 48, 45, -7.9
SC=Cc1ccccn1 + hydrogen chloride (Cl) = SC(Cl)Cc1ccccn1: -36, 6, -1.0
SC=Cc1ccccn1 + hydrogen chloride (Cl) = SCC(Cl)c1ccccn1: -41, 2, -0.3
SC=Cc1ccccn1 + water (O) = OC(S)Cc1ccccn1: -37, 10, -1.7
SC=Cc1ccccn1 + nitric acid (O[N+](=O)[O-]) = O=[N+]([O-])c1ccc(C=CS)nc1 + water (O): -119, -114, 19.9
Cc1ccc(C2CSCS2)cc1 + chlorine (ClCl) = ClCc1ccc(C2CSCS2)cc1 + hydrogen chloride (Cl): -113, -109, 19.0
Cc1ccc(C2CSCS2)cc1 + nitric acid (O[N+](=O)[O-]) = Cc1ccc(C2CSCS2)c([N+](=O)[O-])c1 + water (O): -119, -109, 19.1
Cc1ccc(C2CSCS2)cc1 + hydrogen peroxide (OO) = Cc1ccc(C2CSCS2=O)cc1 + water (O): -223, -213, 37.4
Cc1ccc(C2CSCS2)cc1 + nitric acid (O[N+](=O)[O-]) = Cc1ccc(C2CSCS2)cc1[N+](=O)[O-] + water (O): -120, -109, 19.2